# Computed geometry (isolated molecules, Å, at the energy minimum)

## C=C[C@H]1C(=O)NC(=O)[C@H]1F, C6H6FNO2

Rotational constants (GHz): 2.114, 1.147, 0.825

16
C=C[C@H]1C(=O)NC(=O)[C@H]1F
C -1.4693 1.1738 -1.1148
N -0.7977 0.3061 -1.9526
H -0.1260 -1.7095 1.2453
C 0.2048 -0.4331 -1.3367
H 2.5264 -0.2339 1.6879
C -0.9485 0.8940 0.2986
H -0.8354 1.8048 0.8793
C 0.3419 0.1041 0.0894
H -1.0227 0.2047 -2.9294
H 1.1736 0.8133 0.0535
C 1.7562 -0.9828 1.8161
F -1.9040 0.1067 0.9161
O 0.8536 -1.2925 -1.8662
H 1.9374 -1.7644 2.5383
O -2.3214 1.9582 -1.4327
C 0.6310 -0.9495 1.1078

## C=C[C@H]1C(=O)NC(=O)[C@H]1N(C)C, C8H12N2O2

Rotational constants (GHz): 1.236, 0.883, 0.637

24
C=C[C@H]1C(=O)NC(=O)[C@H]1N(C)C
H -0.7138 0.7548 1.5612
H -1.4340 2.2246 0.9145
H 0.2511 -0.3573 -1.8319
H 1.4601 0.9724 1.3507
C -1.2799 1.5963 -1.6290
C -1.2742 1.1655 0.7222
H 3.8670 0.9218 1.0498
C 0.2547 -1.6985 1.1663
H -0.6818 1.5429 -2.5368
H -1.4807 2.6439 -1.4104
H -2.2321 1.0829 -1.8046
N -0.5255 1.0294 -0.5184
C 1.0134 -0.8364 0.1608
C -1.2192 -1.3449 -0.6035
O -2.2084 -1.4813 -1.2802
H -2.2563 0.6730 0.6881
H -1.6152 -2.6613 0.9938
C 3.2371 0.1685 0.6008
C 1.9165 0.1879 0.7630
C -0.0848 -0.3301 -0.7978
H 1.6272 -1.5509 -0.3952
O 0.6130 -2.0727 2.2509
H 3.7217 -0.6023 0.0158
N -0.9560 -2.0281 0.5699

## C=C[C@H]1C(=O)NC(=O)[C@@H]1N(C)C, C8H12N2O2

Rotational constants (GHz): 1.212, 0.873, 0.607

24
C=C[C@H]1C(=O)NC(=O)[C@@H]1N(C)C
H 1.2996 0.5024 0.0400
H -2.1584 1.3588 0.9603
H 0.2497 -1.3808 3.1723
N 0.2370 -1.1213 2.1983
H 1.2149 -2.8834 -1.2087
C 0.1508 -1.2999 -0.1351
C -0.1613 2.4508 -0.4635
H -2.3431 -0.0609 -0.0909
C 1.0698 -1.8102 -1.2045
C 0.1337 0.1907 1.7701
H -0.8810 -1.5046 -0.4397
H -2.6187 1.5478 -0.7418
O 0.4864 -3.2350 1.3306
C 0.3266 -2.0522 1.1764
H -0.2048 2.9009 0.5333
C 0.2745 0.1804 0.2408
C -2.0018 0.9727 -0.0543
O -0.0278 1.1440 2.4897
C 1.6669 -1.0437 -2.1140
H 1.5137 0.0264 -2.1487
H 0.8650 2.5011 -0.8259
N -0.6136 1.0649 -0.4830
H -0.7892 3.0302 -1.1386
H 2.3111 -1.4792 -2.8631

## C=C[C@H]1C(=O)NC(=O)[C@H]1OC, C7H9NO3

Rotational constants (GHz): 1.502, 1.016, 0.680

20
C=C[C@H]1C(=O)NC(=O)[C@H]1OC
H 2.8338 -0.6756 1.9203
H 0.4902 -1.0919 -1.2651
C -1.5638 -0.9378 -0.5611
C 2.5087 0.3425 1.7508
H -1.3016 0.6014 -2.7859
H 3.1883 1.1339 2.0296
H 0.7689 -1.4320 1.0655
C -0.9712 -0.4014 1.6241
O -0.1116 0.8787 -1.0971
H 0.4470 0.3977 -3.0328
H -0.2263 2.0208 -2.7536
O -2.2486 -1.3189 -1.4772
O -1.1332 -0.1330 2.7832
C -0.3168 0.9695 -2.5003
C 0.3405 -0.4512 0.8416
H 1.0030 1.6339 1.0667
C 1.3150 0.6117 1.2281
H -2.9324 -0.9149 1.0387
C -0.1131 -0.4466 -0.6222
N -1.9768 -0.7869 0.7466

## C=C[C@H]1C(=O)NC(=O)[C@H]1S, C6H7NO2S

Rotational constants (GHz): 1.493, 1.089, 0.722

17
C=C[C@H]1C(=O)NC(=O)[C@H]1S
S 2.1842 0.7114 0.0819
O 1.8610 -2.3987 1.0769
H 0.7663 -0.0229 1.8895
C 1.0394 -1.6913 0.5532
N 0.1595 -2.0729 -0.4388
C -0.7129 -1.0761 -0.8473
C -0.5333 0.0979 0.1150
H 0.1933 -2.9794 -0.8769
C 0.8001 -0.2139 0.8209
H -1.6179 3.3028 -0.6630
O -1.4834 -1.1613 -1.7648
H -1.3333 -0.0077 0.8527
H 3.1270 -0.0649 0.6313
H -0.0288 1.6173 -1.4031
C -0.6721 1.4280 -0.5523
C -1.5432 2.3523 -0.1563
H -2.2061 2.1794 0.6811

## C=C[C@H]1C(=O)NC(=O)[C@H]1S(C)(=O)=O, C7H9NO4S

Rotational constants (GHz): 0.964, 0.751, 0.505

22
C=C[C@H]1C(=O)NC(=O)[C@H]1S(C)(=O)=O
H -0.6367 1.9802 -0.9919
C 2.8440 -0.3957 0.8843
C 0.0450 -0.5102 0.5707
H 2.9314 -1.3557 0.3884
C -1.3552 1.5413 -0.3133
H -2.0690 -0.2221 0.5979
C -1.2437 0.0704 -0.0571
H -2.3965 3.3368 0.0140
O 1.3563 1.7219 0.9667
H -3.0457 1.8541 0.9050
H -0.6080 -2.6388 -1.8640
H 3.7103 0.2334 0.6903
O 0.9776 -2.7455 0.2292
C 0.2246 -1.8653 -0.1069
H 2.6954 -0.5131 1.9539
S 1.4888 0.5110 0.2166
H -0.0033 -0.6179 1.6520
O -2.1688 -0.5607 -2.2405
C -1.4279 -0.7693 -1.3219
O 1.6111 0.5517 -1.2125
C -2.3161 2.2823 0.2302
N -0.6135 -1.8888 -1.1912